## Computed bonds broken and formed (isolated molecules, 298.15 K, bond dissociation enthalpies in kJ/mol, machine-learned potential, ±2 kJ/mol)

O=C(C=CBr)Cc1ccc(F)cc1 + F (hydrogen fluoride) → O=C(F)Cc1ccc(F)cc1 + C=CBr
Broken: C-C in O=C(C=CBr)Cc1ccc(F)cc1 397, F-H in F (hydrogen fluoride) 570
Formed: C-F in O=C(F)Cc1ccc(F)cc1 506, C-H in C=CBr 461
ΔH = 967 - 967 = 0 kJ/mol